Computed reaction energies (isolated molecules, 298.15 K, from a machine-learned potential, ±3 kJ/mol):

reaction: type, ΔH (kJ/mol), Gibbs energy of reaction (kJ/mol), log10 K
- CC1CCCCCC1O + ClCl = CC1CC(Cl)CCCC1O + Cl: chlorination of a saturated carbon, -132, -129, 22.7
- CC1CCCCCC1O = CC1CCCCCC1=O + [H][H]: loss of hydrogen from the alcohol, 49, 11, -2.0
- NS(=O)(=O)C1C(Cl)CCCC1B(O)O = NS(=O)(=O)C1C=CCCC1B(O)O + Cl: loss of hydrogen chloride, 63, 12, -2.0
- NS(=O)(=O)C1C(Cl)CCCC1B(O)O + ClCl = NS(=O)(=O)C1C(Cl)CCC(Cl)C1B(O)O + Cl: chlorination of a saturated carbon, -133, -130, 22.8